Conformers of CN[C@H]1CC[C@](N)(/C=N/[C@@]2(N)CC[C@H](N)C[C@@H](C(F)F)CC2)C1 (calculated, gas phase, atoms numbered as in the SMILES, hydrogens last, machine-learned potential, ±0.4 kJ/mol)

conformer,shape,ΔE (kJ/mol)
1,C1-N2-C3-C4 74°; C5-C6-N7-H33 66°; C5-C6-C8-N9 -101°; C8-N9-C10-N11 3°; N9-C10-N11-H36 -59°,0.00
2,C1-N2-C3-C4 70°; C5-C6-N7-H33 167°; C5-C6-C8-N9 116°; C8-N9-C10-N11 10°; N9-C10-N11-H36 75°,8.01
3,C1-N2-C3-C4 172°; C5-C6-N7-H33 -65°; C5-C6-C8-N9 126°; C8-N9-C10-N11 174°; N9-C10-N11-H36 53°,13.23
4,C1-N2-C3-C4 179°; C5-C6-N7-H33 -56°; C5-C6-C8-N9 -3°; C8-N9-C10-N11 140°; N9-C10-N11-H36 44°,16.28
5,C1-N2-C3-C4 59°; C5-C6-N7-H33 -63°; C5-C6-C8-N9 -108°; C8-N9-C10-N11 174°; N9-C10-N11-H36 54°,19.84